Computed conformers (isolated molecules, atoms numbered as in the SMILES, hydrogens last, ±0.1 kcal/mol):

O=C(N[C@@H]1CNC[C@@H](Cl)C1)[C@H]1CCCCSCC1:

conformer,shape,energy above the lowest (kcal/mol)
1,O1-C2-N3-C4 3°; C2-N3-C4-C5 -158°; O1-C2-C11-C12 -50°; N3 on C4 axial; Cl9 on C8 equatorial,0.00
2,O1-C2-N3-C4 4°; C2-N3-C4-C5 -157°; O1-C2-C11-C12 103°; N3 on C4 axial; Cl9 on C8 equatorial,2.67
3,O1-C2-N3-C4 -4°; C2-N3-C4-C5 -162°; O1-C2-C11-C12 -39°; N3 on C4 axial; Cl9 on C8 equatorial,3.04
4,O1-C2-N3-C4 -5°; C2-N3-C4-C5 -79°; O1-C2-C11-C12 -48°; N3 on C4 equatorial; Cl9 on C8 axial,3.44

O=C(N[C@@H]1CNC[C@H](Cl)C1)[C@@H]1CCCCSCC1:

conformer,shape,energy above the lowest (kcal/mol)
1,O1-C2-N3-C4 -171°; C2-N3-C4-C5 -156°; O1-C2-C11-C12 29°; N3 on C4 equatorial; Cl9 on C8 equatorial,0.00
2,O1-C2-N3-C4 5°; C2-N3-C4-C5 -159°; O1-C2-C11-C12 -100°; N3 on C4 equatorial; Cl9 on C8 equatorial,0.06
3,O1-C2-N3-C4 -6°; C2-N3-C4-C5 65°; O1-C2-C11-C12 89°; N3 on C4 equatorial; Cl9 on C8 equatorial,0.51
4,O1-C2-N3-C4 6°; C2-N3-C4-C5 -161°; O1-C2-C11-C12 -101°; N3 on C4 equatorial; Cl9 on C8 equatorial,0.54
5,O1-C2-N3-C4 -2°; C2-N3-C4-C5 64°; O1-C2-C11-C12 82°; N3 on C4 equatorial; Cl9 on C8 equatorial,0.90

O=C(N[C@@H]1CNC[C@H](Cl)C1)[C@H]1CCCCSCC1:

conformer,shape,energy above the lowest (kcal/mol)
1,O1-C2-N3-C4 -5°; C2-N3-C4-C5 -77°; O1-C2-C11-C12 -43°; N3 on C4 equatorial; Cl9 on C8 equatorial,0.00
2,O1-C2-N3-C4 -4°; C2-N3-C4-C5 65°; O1-C2-C11-C12 -44°; N3 on C4 equatorial; Cl9 on C8 equatorial,1.44
3,O1-C2-N3-C4 -3°; C2-N3-C4-C5 64°; O1-C2-C11-C12 102°; N3 on C4 equatorial; Cl9 on C8 equatorial,2.44
4,O1-C2-N3-C4 -3°; C2-N3-C4-C5 64°; O1-C2-C11-C12 168°; N3 on C4 equatorial; Cl9 on C8 equatorial,2.78
5,O1-C2-N3-C4 -3°; C2-N3-C4-C5 -80°; O1-C2-C11-C12 121°; N3 on C4 equatorial; Cl9 on C8 equatorial,3.38

[SiH3]CCCOc1ccccc1:

conformer,shape,energy above the lowest (kcal/mol)
1,Si1-C2-C3-C4 -61°; C2-C3-C4-O5 66°; C3-C4-O5-C6 -173°; C4-O5-C6-C7 -7°,0.00
2,Si1-C2-C3-C4 -180°; C2-C3-C4-O5 -63°; C3-C4-O5-C6 177°; C4-O5-C6-C7 -179°,0.18
3,Si1-C2-C3-C4 -180°; C2-C3-C4-O5 -179°; C3-C4-O5-C6 179°; C4-O5-C6-C7 0°,0.42
4,Si1-C2-C3-C4 -63°; C2-C3-C4-O5 -60°; C3-C4-O5-C6 178°; C4-O5-C6-C7 0°,0.63
5,Si1-C2-C3-C4 63°; C2-C3-C4-O5 60°; C3-C4-O5-C6 -176°; C4-O5-C6-C7 179°,0.64

COC(=O)[C@@H]1C[C@@H](N)OC1=O:

conformer,shape,energy above the lowest (kcal/mol)
1,C1-O2-C3-O4 3°; O2-C3-C5-C6 -154°; C6-C7-N8-H19 -178°,0.00
2,C1-O2-C3-O4 4°; O2-C3-C5-C6 -151°; C6-C7-N8-H19 175°,1.05
3,C1-O2-C3-O4 -2°; O2-C3-C5-C6 60°; C6-C7-N8-H19 -178°,1.10
4,C1-O2-C3-O4 -3°; O2-C3-C5-C6 54°; C6-C7-N8-H19 174°,1.99
5,C1-O2-C3-O4 4°; O2-C3-C5-C6 -152°; C6-C7-N8-H19 -66°,2.64

COC(=O)[C@@H]1C[C@H](N)OC1=O:

conformer,shape,energy above the lowest (kcal/mol)
1,C1-O2-C3-O4 3°; O2-C3-C5-C6 -148°; C6-C7-N8-H19 -174°; hydrogen bond N8-H···O4 2.17 Å,0.00
2,C1-O2-C3-O4 4°; O2-C3-C5-C6 -151°; C6-C7-N8-H19 -179°,0.99
3,C1-O2-C3-O4 -4°; O2-C3-C5-C6 54°; C6-C7-N8-H19 179°,2.02
4,C1-O2-C3-O4 3°; O2-C3-C5-C6 -157°; C6-C7-N8-H19 -22°; hydrogen bond N8-H···O4 2.17 Å,4.07
5,C1-O2-C3-O4 2°; O2-C3-C5-C6 142°; C6-C7-N8-H19 59°,4.78